Relaxed molecules: calculated positions (bohr); atoms in the order of the SMILES, hydrogens last

atom x y z
N1 -0.894 0.041 -8.120
C2 -0.592 -0.229 -5.508
C3 0.979 1.408 -4.161
C4 1.194 1.204 -1.557
C5 -0.143 -0.623 -0.199
C6 0.045 -0.800 2.612
C7 2.636 -0.777 3.979
C8 1.377 0.712 6.154
C9 -0.648 1.518 4.259
O10 -3.108 1.720 5.240
C11 -1.710 -2.242 -1.566
C12 -1.941 -2.058 -4.174
H13 0.599 0.836 -8.991
H14 -1.425 -1.557 -9.005
H15 2.031 2.848 -5.163
H16 2.437 2.498 -0.569
H17 -1.063 -2.397 3.304
H18 3.481 -2.597 4.415
H19 4.005 0.375 2.961
H20 0.549 -0.560 7.543
H21 2.451 2.179 7.108
H22 -0.088 3.255 3.285
H23 -4.213 2.259 3.906
H24 -2.772 -3.678 -0.570
H25 -3.177 -3.336 -5.184

Bonds of each atom but hydrogen, with their lengths:
N1: C2 2.643, H13 1.903, H14 1.902
C2: N1 2.643, C3 2.639, C12 2.635
C3: C2 2.639, C4 2.621, H15 2.046
C4: C3 2.621, C5 2.640, H16 2.048
C5: C4 2.640, C6 2.823, C11 2.635
C6: C5 2.823, C7 2.930, C9 2.927, H17 2.063
C7: C6 2.930, C8 2.921, H18 2.053, H19 2.059
C8: C7 2.921, C9 2.888, H20 2.057, H21 2.053
C9: C6 2.927, C8 2.888, O10 2.656, H22 2.069
O10: C9 2.656, H23 1.814
C11: C5 2.635, C12 2.625, H24 2.045
C12: C2 2.635, C11 2.625, H25 2.045

Aromatic bonds: C2:C3, C2:C12, C3:C4, C4:C5, C5:C11, C11:C12

SMILES: Nc1ccc([C@H]2CC[C@@H]2O)cc1

atom x y z
C1 1.212 -1.823 1.054
C2 0.685 0.159 -0.960
C3 -1.718 1.609 -0.465
F4 -1.502 2.963 1.778
H5 -0.309 -3.210 1.124
H6 2.966 -2.823 0.670
H7 1.363 -0.951 2.911
H8 2.246 1.499 -1.083
H9 0.503 -0.731 -2.815
H10 -3.331 0.342 -0.253
H11 -2.112 2.965 -1.961

Bonds of each atom but hydrogen, with their lengths:
C1: C2 2.874, H5 2.060, H6 2.055, H7 2.057
C2: C1 2.874, C3 2.850, H8 2.061, H9 2.065
C3: C2 2.850, F4 2.629, H10 2.062, H11 2.057
F4: C3 2.629

SMILES: CCCF